## Calculated conformers (gas phase, atoms numbered as in the SMILES, hydrogens last, ±0.1 kcal/mol)

### CP(C)C/C(=N\O)Oc1ccccc1

conformer: shape | energy above the lowest (kcal/mol)
1: C1-P2-C4-C5 46°; P2-C4-C5-N6 -94°; C5-N6-O7-H23 -176°; C4-C5-O8-C9 -177°; C5-O8-C9-C10 84° | 0.00
2: C1-P2-C4-C5 54°; P2-C4-C5-N6 94°; C5-N6-O7-H23 177°; C4-C5-O8-C9 -179°; C5-O8-C9-C10 -94° | 0.03
3: C1-P2-C4-C5 176°; P2-C4-C5-N6 -100°; C5-N6-O7-H23 -176°; C4-C5-O8-C9 -173°; C5-O8-C9-C10 86° | 0.91
4: C1-P2-C4-C5 81°; P2-C4-C5-N6 95°; C5-N6-O7-H23 -179°; C4-C5-O8-C9 171°; C5-O8-C9-C10 -71° | 1.24
5: C1-P2-C4-C5 180°; P2-C4-C5-N6 96°; C5-N6-O7-H23 -180°; C4-C5-O8-C9 176°; C5-O8-C9-C10 100° | 1.26

### C[P@](CCl)[C@H]1CN(C=O)[C@H]2CC[C@H](N)[C@@H](CCB(O)O)C[C@@H]21

1: C1-P2-C3-Cl4 -53°; C1-P2-C5-C6 157°; C6-N7-C8-O9 9°; C12-C13-N14-H38 172°; C13-C15-C16-C17 -178° | 0.00
2: C1-P2-C3-Cl4 -53°; C1-P2-C5-C6 161°; C6-N7-C8-O9 4°; C12-C13-N14-H38 64°; C13-C15-C16-C17 -173° | 0.88
3: C1-P2-C3-Cl4 -54°; C1-P2-C5-C6 156°; C6-N7-C8-O9 -166°; C12-C13-N14-H38 56°; C13-C15-C16-C17 -178° | 1.75
4: C1-P2-C3-Cl4 -54°; C1-P2-C5-C6 154°; C6-N7-C8-O9 -169°; C12-C13-N14-H38 170°; C13-C15-C16-C17 -51° | 2.52
5: C1-P2-C3-Cl4 70°; C1-P2-C5-C6 155°; C6-N7-C8-O9 9°; C12-C13-N14-H38 173°; C13-C15-C16-C17 -178° | 3.97

### C[P@](CCl)[C@H]1CN(C=O)[C@H]2CC[C@@H](N)[C@@H](CCB(O)O)C[C@H]21

1: C1-P2-C3-Cl4 -54°; C1-P2-C5-C6 170°; C6-N7-C8-O9 -161°; C12-C13-N14-H38 61°; C13-C15-C16-C17 -56° | 0.00
2: C1-P2-C3-Cl4 73°; C1-P2-C5-C6 176°; C6-N7-C8-O9 -162°; C12-C13-N14-H38 63°; C13-C15-C16-C17 -55° | 1.76
3: C1-P2-C3-Cl4 -179°; C1-P2-C5-C6 177°; C6-N7-C8-O9 -169°; C12-C13-N14-H38 -53°; C13-C15-C16-C17 -168° | 2.08
4: C1-P2-C3-Cl4 -53°; C1-P2-C5-C6 169°; C6-N7-C8-O9 -170°; C12-C13-N14-H38 -57°; C13-C15-C16-C17 64° | 2.56